Proton affinities, computed (isolated molecules, 298.15 K, ±2 kJ/mol)

CN(C)N1CCC([N+](=O)[O-])CC1:

ion formed: atom; proton affinity (kJ/mol)
CN(C)[NH+]1CCC([N+](=O)[O-])CC1: N; 934
C[NH+](C)N1CCC([N+](=O)[O-])CC1: N; 933

CN(C)N1CCC(c2ccccc2)CC1:

CN(C)[NH+]1CCC(c2ccccc2)CC1: N; 967
C[NH+](C)N1CCC(c2ccccc2)CC1: N; 958

CN1CCC(C#N)CC1:

C[NH+]1CCC(C#N)CC1: N; 937
CN1CCC(C#[NH+])CC1: N; 813

CN1CCC(C(F)(F)F)CC1:

C[NH+]1CCC(C(F)(F)F)CC1: N; 939

CN1CCC(CN)CC1:

C[NH+]1CCC(CN)CC1: N; 995

CN1CCC(CO)CC1:

C[NH+]1CCC(CO)CC1: N; 985

CN1CCC(Cc2ccccc2)CC1:

C[NH+]1CCC(Cc2ccccc2)CC1: N; 975

CN1CCC(N(C)C)CC1:

CN1CCC([NH+](C)C)CC1: N; 987
CN(C)C1CC[NH+](C)CC1: N; 972

CN1CCC(N)CC1:

C[NH+]1CCC(N)CC1: N; 980
CN1CCC([NH3+])CC1: N; 951

CN1CCC(S)CC1:

C[NH+]1CCC(S)CC1: N; 958
CN1CCC([SH2+])CC1: S; 813